## Electron affinities of radicals, computed (isolated molecules, 298.15 K, ±0.6 kcal/mol)

| radical | anion | electron affinity (kcal/mol) |
| --- | --- | --- |
| C=CC(CC#N)OC(=O)[CH]C1CO1 | C=CC(CC#N)OC(=O)[CH-]C1CO1 | 58.0 |
| C=CC(CC#N)OC(=O)[CH]P(C)C | C=CC(CC#N)OC(=O)[CH-]P(C)C | 54.2 |
| C=CC([CH]C(=O)O)OC(=O)CCOC | C=CC([CH-]C(=O)O)OC(=O)CCOC | 56.9 |
| C=CC(CC([O])=O)OC(=O)CCOC | C=CC(CC(=O)[O-])OC(=O)CCOC | 83.6 |
| C=CC(CC(=O)O)OC(=O)[CH]COC | C=CC(CC(=O)O)OC(=O)[CH-]COC | 52.1 |
| C=CC([CH]C(=O)O)OC(C)=O | C=CC([CH-]C(=O)O)OC(C)=O | 54.1 |
| C=CC(CC([O])=O)OC(C)=O | C=CC(CC(=O)[O-])OC(C)=O | 84.7 |
| [CH2]C(=O)OC(C=C)CC(=O)O | C=CC(CC(=O)O)OC([CH2-])=O | 58.0 |